# Computed conformers (isolated molecules, atoms numbered as in the SMILES, hydrogens last, from a machine-learned potential, ±0.4 kJ/mol)

## COc1ccc(CBS(C)(=O)=O)cc1

{"conformer": "1", "shape": "C1-O2-C3-C4 -180°; C5-C6-C7-B8 88°; C6-C7-B8-S9 101°; C7-B8-S9-C10 -141°", "relative_energy_kj_per_mol": 0.0}
{"conformer": "2", "shape": "C1-O2-C3-C4 -1°; C5-C6-C7-B8 -82°; C6-C7-B8-S9 -98°; C7-B8-S9-C10 138°", "relative_energy_kj_per_mol": 0.8}
{"conformer": "3", "shape": "C1-O2-C3-C4 2°; C5-C6-C7-B8 -91°; C6-C7-B8-S9 98°; C7-B8-S9-C10 9°", "relative_energy_kj_per_mol": 15.3}
{"conformer": "4", "shape": "C1-O2-C3-C4 -1°; C5-C6-C7-B8 92°; C6-C7-B8-S9 -180°; C7-B8-S9-C10 178°", "relative_energy_kj_per_mol": 20.2}

## C/N=C(\CC(C)=O)CC(C)C

{"conformer": "1", "shape": "N2-C3-C4-C5 -106°; C3-C4-C5-C6 72°; N2-C3-C8-C9 21°; C3-C8-C9-C10 67°", "relative_energy_kj_per_mol": 0.0}
{"conformer": "2", "shape": "N2-C3-C4-C5 -77°; C3-C4-C5-C6 175°; N2-C3-C8-C9 112°; C3-C8-C9-C10 169°", "relative_energy_kj_per_mol": 0.2}
{"conformer": "3", "shape": "N2-C3-C4-C5 72°; C3-C4-C5-C6 46°; N2-C3-C8-C9 -9°; C3-C8-C9-C10 167°", "relative_energy_kj_per_mol": 0.3}
{"conformer": "4", "shape": "N2-C3-C4-C5 85°; C3-C4-C5-C6 -177°; N2-C3-C8-C9 110°; C3-C8-C9-C10 175°", "relative_energy_kj_per_mol": 2.3}
{"conformer": "5", "shape": "N2-C3-C4-C5 -112°; C3-C4-C5-C6 67°; N2-C3-C8-C9 92°; C3-C8-C9-C10 171°", "relative_energy_kj_per_mol": 3.0}

## CCc1cc(F)cc(/N=C/c2cccc3ccncc23)n1

{"conformer": "1", "shape": "C1-C2-C3-C4 -109°; C7-C8-N9-C10 163°; N9-C10-C11-C12 180°", "relative_energy_kj_per_mol": 0.0}
{"conformer": "2", "shape": "C1-C2-C3-C4 107°; C7-C8-N9-C10 -174°; N9-C10-C11-C12 6°", "relative_energy_kj_per_mol": 0.5}
{"conformer": "3", "shape": "C1-C2-C3-C4 168°; C7-C8-N9-C10 -166°; N9-C10-C11-C12 0°", "relative_energy_kj_per_mol": 3.1}